Calculated positions (Å), a relaxed molecule. Atoms in the order of the SMILES, hydrogens last

COC(=O)C1CCN([N+](=O)[O-])CC1

Positions:
C1 -2.400 2.953 1.198
O2 -1.586 1.776 1.285
C3 -0.622 1.698 0.354
O4 -0.433 2.547 -0.480
C5 0.166 0.418 0.492
C6 1.358 0.403 -0.458
C7 2.109 -0.917 -0.347
N8 1.218 -2.059 -0.566
N9 0.887 -2.276 -1.900
O10 1.675 -1.879 -2.742
O11 -0.139 -2.898 -2.125
C12 0.074 -2.083 0.346
C13 -0.738 -0.798 0.252
H14 -3.126 2.865 1.998
H15 -2.894 2.997 0.231
H16 -1.790 3.843 1.327
H17 0.520 0.373 1.527
H18 2.032 1.231 -0.238
H19 1.011 0.542 -1.483
H20 2.931 -0.979 -1.049
H21 2.506 -1.053 0.660
H22 -0.525 -2.959 0.130
H23 0.502 -2.192 1.343
H24 -1.547 -0.819 0.982
H25 -1.190 -0.733 -0.740

Bonds of each atom but hydrogen, with their lengths:
C1: O2 1.434, H14 1.084, H15 1.087, H16 1.087
O2: C1 1.434, C3 1.342
C3: O2 1.342, O4 1.205, C5 1.509
O4: C3 1.205
C5: C3 1.509, C6 1.524, C13 1.534, H17 1.095
C6: C5 1.524, C7 1.523, H18 1.090, H19 1.091
C7: C6 1.523, N8 1.465, H20 1.083, H21 1.091
N8: C7 1.465, N9 1.391, C12 1.463
N9: N8 1.391, O10 1.220, O11 1.221
O10: N9 1.220
O11: N9 1.221
C12: N8 1.463, C13 1.523, H22 1.083, H23 1.090
C13: C5 1.534, C12 1.523, H24 1.090, H25 1.092

Double bonds: C3=O4, N9=O10